# Proton affinities, calculated (gas phase, 298.15 K, from a machine-learned potential, ±0.6 kcal/mol)

## C=Cc1ccc(CN)c(OC)c1

{"ion_formed": "C=Cc1ccc(C[NH3+])c(OC)c1", "atom": "N", "proton_affinity_kcal_per_mol": 229.4}

## C=Cc1ccc(NC(C)=O)c(OC)c1

{"ion_formed": "C=Cc1ccc(NC(C)=[OH+])c(OC)c1", "atom": "O", "proton_affinity_kcal_per_mol": 220.2}